# Conformers (computed, isolated molecules, atoms numbered as in the SMILES, hydrogens last, from a machine-learned potential, ±0.4 kJ/mol)

## CC(C)(C)[C@@H]1CC[C@@H](C(=O)Nc2nnn[nH]2)[C@@H]2OCC[C@H]21

conformer: shape, energy above the lowest (kJ/mol)
- 1: C1-C2-C5-C6 -162°; C7-C8-C9-O10 -25°; C8-C9-N11-C12 177°; C9-N11-C12-N13 -179°; C2 on C5 equatorial; C9 on C8 equatorial; O18 on C17 equatorial; C20 on C21 equatorial; hydrogen bond N11-H···O18 1.88 Å; hydrogen bond N16-H···O10 2.11 Å, 0.00
- 2: C1-C2-C5-C6 53°; C7-C8-C9-O10 -12°; C8-C9-N11-C12 180°; C9-N11-C12-N13 178°; hydrogen bond N11-H···O18 2.00 Å; hydrogen bond N16-H···O10 2.12 Å, 16.40

## CC(C)(C)[C@@H]1CC[C@H](C(=O)Nc2nnn[nH]2)[C@@H]2OCC[C@@H]21

- 1: C1-C2-C5-C6 50°; C7-C8-C9-O10 3°; C8-C9-N11-C12 177°; C9-N11-C12-N13 -170°; C2 on C5 equatorial; C9 on C8 axial; O18 on C17 equatorial; C20 on C21 axial; hydrogen bond N11-H···O18 1.95 Å; hydrogen bond N16-H···O10 2.12 Å, 0.00
- 2: C1-C2-C5-C6 -178°; C7-C8-C9-O10 84°; C8-C9-N11-C12 178°; C9-N11-C12-N13 -180°; hydrogen bond N11-H···O18 1.84 Å; hydrogen bond N16-H···O10 2.10 Å, 5.12